Isomers of C7H8F3NO2 (calculated, gas phase, 298.15 K, from a machine-learned potential, ±0.2 kcal/mol)

isomer: enthalpy above the lowest of these (kcal/mol)
NC(=O)C/C=C/C(=O)CC(F)(F)F: 1.2
NC(=O)C/C=C\C(=O)CC(F)(F)F: 0.0